Bonds broken and formed, computed (gas phase, 298.15 K, bond dissociation enthalpies in kJ/mol, ±2 kJ/mol)

CCCC=CCCO + C -> CCO + CC=CCCC: ΔH 15.7 kJ/mol
  broken: C-C in CCCC=CCCO 306.3, C-H in C 438.0
  formed: C-C in CCO 363.9, C-H in CC=CCCC 364.7

CC(C)(S)CC1CC1 + O -> CC(C)(O)S + CC1CC1: ΔH 31.5 kJ/mol
  broken: C-C in CC(C)(S)CC1CC1 334.3, O-H in O 496.4
  formed: C-O in CC(C)(O)S 387.0, C-H in CC1CC1 412.2

CC(C)(C)COC(=O)O + [H][H] -> CC(C)COC(=O)O + C: ΔH -41.6 kJ/mol
  broken: C-C in CC(C)(C)COC(=O)O 369.2, H-H in [H][H] 435.4
  formed: C-H in CC(C)COC(=O)O 408.2, C-H in C 438.0

CC(=O)OO + CCl -> COO + CC(=O)Cl: ΔH 58.8 kJ/mol
  broken: O-C in CC(=O)OO 346.1, C-Cl in CCl 349.7
  formed: O-C in COO 284.6, C-Cl in CC(=O)Cl 352.4

FCC1NC1C(F)(F)F + CCl -> CC(F)(F)F + FCC1NC1Cl: ΔH -16.0 kJ/mol
  broken: C-C in FCC1NC1C(F)(F)F 435.0, C-Cl in CCl 349.7
  formed: C-C in CC(F)(F)F 430.4, C-Cl in FCC1NC1Cl 370.3

C=CC(C)CC[N+](=O)[O-] + S -> O=[N+]([O-])CCS + C=CCC: ΔH 29.5 kJ/mol
  broken: C-C in C=CC(C)CC[N+](=O)[O-] 318.1, S-H in S 380.5
  formed: C-S in O=[N+]([O-])CCS 316.0, C-H in C=CCC 353.1